Reaction enthalpies from bond strengths (calculated, isolated molecules, 298.15 K, bond dissociation enthalpies in kJ/mol, ±2 kJ/mol):

C=CCC1C2CC12 + hydrogen peroxide (OO) → vinyl alcohol (C=CO) + OCC1C2CC12
Broken: C-C in C=CCC1C2CC12 407.6, O-O in hydrogen peroxide (OO) 209.5
Formed: C-O in vinyl alcohol (C=CO) 458.8, C-O in OCC1C2CC12 379.5
ΔH = 617.1 - 838.3 = -221.2 kJ/mol

Cc1cnnnc1O + chloromethane (CCl) → methanol (CO) + Cc1cnnnc1Cl
Broken: O-C in Cc1cnnnc1O 483.4, C-Cl in chloromethane (CCl) 349.7
Formed: O-C in methanol (CO) 384.1, C-Cl in Cc1cnnnc1Cl 382.8
ΔH = 833.1 - 766.9 = 66.2 kJ/mol

Cc1cccnc1Cl + hydrogen peroxide (OO) → Oc1cccnc1Cl + methanol (CO)
Broken: C-C in Cc1cccnc1Cl 444.0, O-O in hydrogen peroxide (OO) 209.5
Formed: C-O in Oc1cccnc1Cl 479.9, C-O in methanol (CO) 384.1
ΔH = 653.5 - 864.0 = -210.5 kJ/mol

CC(C)(C)CC(=N)O + hydrogen ([H][H]) → CC(=N)O + isobutane (CC(C)C)
Broken: C-C in CC(C)(C)CC(=N)O 334.4, H-H in hydrogen ([H][H]) 435.4
Formed: C-H in CC(=N)O 401.3, C-H in isobutane (CC(C)C) 404.9
ΔH = 769.8 - 806.2 = -36.4 kJ/mol

C#CC1CC(S)OC1=O + hydrogen fluoride (F) → C#CC1CC(F)OC1=O + hydrogen sulfide (S)
Broken: C-S in C#CC1CC(S)OC1=O 305.6, F-H in hydrogen fluoride (F) 570.3
Formed: C-F in C#CC1CC(F)OC1=O 492.5, S-H in hydrogen sulfide (S) 380.5
ΔH = 875.9 - 873.0 = 2.9 kJ/mol

O=C(O)C(=O)CBr + water (O) → hydrogen peroxide (OO) + O=CC(=O)CBr
Broken: O-C in O=C(O)C(=O)CBr 441.4, O-H in water (O) 496.4
Formed: O-O in hydrogen peroxide (OO) 209.5, C-H in O=CC(=O)CBr 363.7
ΔH = 937.8 - 573.2 = 364.6 kJ/mol